Computed geometry and vibrations (gas phase, Å, at the energy minimum)

**CN(C[Si](C)(C)C)[N+](=O)[O-], C5H14N2O2Si**

Frequencies (harmonic, cm-1): 31, 74, 81, 139, 150, 154, 165, 176, 181, 188, 212, 218, 222, 319, 381, 409, 591, 603, 634, 678, 684, 687, 709, 711, 779, 786, 814, 862, 869, 878, 883, 1036, 1120, 1149, 1274, 1291, 1294, 1301, 1306, 1330, 1360, 1439, 1457, 1460, 1460, 1469, 1471, 1475, 1478, 1490, 1517, 1587, 3027, 3028, 3029, 3037, 3056, 3104, 3108, 3111, 3112, 3116, 3126, 3128, 3130, 3170
Zero-point energy: 516.3 kJ/mol
Entropy at 298.15 K (vibrations below 60 cm^-1 counted as 60): 481.9 J/(mol K)
Rotational constants (GHz): 1.773, 0.780, 0.690

24
CN(C[Si](C)(C)C)[N+](=O)[O-] C5H14N2O2Si
H 1.488 2.727 -0.626
H 0.946 0.175 -2.302
Si -0.196 0.954 -0.246
C -0.074 0.147 -1.921
H 0.523 0.187 2.028
H -0.141 3.325 -0.943
N 0.849 -1.470 0.860
C 0.863 -0.013 1.010
H -0.723 0.660 -2.632
C 0.455 2.700 -0.276
H 1.899 0.313 0.953
H -2.068 1.371 1.334
H -0.863 -1.693 1.961
N 1.607 -1.979 -0.153
C -1.975 0.952 0.331
H -0.111 -3.223 1.464
H -2.396 -0.055 0.347
C -0.361 -2.215 1.152
O 2.504 -1.274 -0.599
H -2.593 1.554 -0.337
H -1.024 -2.273 0.286
H -0.385 -0.900 -1.891
O 1.351 -3.122 -0.516
H 0.424 3.153 0.716

**CN(Cc1ccc(C(F)(F)F)cc1)[N+](=O)[O-], C9H9F3N2O2**

Frequencies (harmonic, cm-1): 7, 20, 42, 79, 93, 136, 161, 189, 216, 263, 275, 348, 374, 404, 412, 440, 449, 514, 584, 601, 607, 621, 646, 668, 750, 776, 789, 828, 858, 862, 886, 945, 980, 1000, 1016, 1039, 1091, 1122, 1140, 1161, 1181, 1208, 1210, 1231, 1288, 1317, 1338, 1343, 1358, 1370, 1379, 1452, 1459, 1485, 1494, 1516, 1558, 1608, 1630, 1669, 3044, 3088, 3133, 3164, 3177, 3180, 3204, 3211, 3217
Zero-point energy: 477.9 kJ/mol
Entropy at 298.15 K (vibrations below 60 cm^-1 counted as 60): 502.7 J/(mol K)
Rotational constants (GHz): 1.226, 0.240, 0.230

25
CN(Cc1ccc(C(F)(F)F)cc1)[N+](=O)[O-] C9H9F3N2O2
H 0.407 1.907 -2.638
H 2.909 -0.041 1.093
N -2.373 0.300 -1.994
O -3.213 0.252 -1.106
H 0.292 0.134 -2.552
C 1.832 -0.119 1.057
F 3.123 -1.651 2.973
C -0.308 0.718 0.298
C -0.252 1.054 -2.774
C -0.945 -0.308 0.997
C 1.991 -2.167 2.480
H -0.547 2.637 -0.627
F 2.343 -3.184 1.681
H -0.699 -2.027 2.257
C -0.203 -1.237 1.714
H -2.055 1.933 -0.043
H 1.587 1.607 -0.184
C 1.184 -1.140 1.741
O -2.361 -0.389 -3.000
H -2.023 -0.377 0.977
H -0.600 1.026 -3.799
C 1.084 0.804 0.339
F 1.312 -2.694 3.504
C -1.104 1.709 -0.514
N -1.380 1.253 -1.879

**CN(Cc1ccc(N)cc1)[N+](=O)[O-], C8H11N3O2**

Frequencies (harmonic, cm-1): 23, 53, 89, 110, 165, 197, 224, 273, 291, 358, 386, 400, 418, 445, 489, 549, 605, 609, 650, 657, 737, 781, 790, 833, 847, 857, 870, 942, 958, 982, 1012, 1035, 1091, 1133, 1147, 1159, 1202, 1236, 1281, 1308, 1318, 1340, 1356, 1371, 1377, 1459, 1474, 1484, 1492, 1514, 1560, 1602, 1632, 1657, 1675, 3045, 3084, 3132, 3161, 3163, 3175, 3177, 3183, 3202, 3572, 3676
Zero-point energy: 508.8 kJ/mol
Entropy at 298.15 K (vibrations below 60 cm^-1 counted as 60): 453.4 J/(mol K)
Rotational constants (GHz): 1.680, 0.461, 0.422

24
CN(Cc1ccc(N)cc1)[N+](=O)[O-] C8H11N3O2
N 0.773 2.045 1.126
C -0.790 -2.211 -1.138
H -2.325 -3.150 -2.079
H -1.554 -0.942 -2.693
H 0.184 -3.210 0.495
N -1.483 -3.343 -1.563
C 0.818 -1.170 0.339
C -0.156 0.099 -1.441
C 0.081 -2.279 -0.048
C 0.708 0.040 -0.349
C -0.502 2.643 0.765
H -0.375 3.066 -0.228
H -0.748 3.432 1.466
H 2.444 0.997 0.495
H 1.483 -1.241 1.188
N 0.801 1.508 2.396
O -0.087 1.850 3.161
O 1.737 0.772 2.679
H -0.249 1.021 -2.001
C 1.470 1.258 0.098
C -0.897 -1.007 -1.836
H -1.309 1.910 0.747
H 1.613 1.945 -0.735
H -1.637 -4.032 -0.847

**COCN(C)[N+](=O)[O-], C3H8N2O3**

Frequencies (harmonic, cm-1): 74, 91, 130, 180, 202, 234, 321, 357, 447, 505, 605, 695, 786, 867, 943, 999, 1046, 1139, 1153, 1185, 1211, 1262, 1288, 1344, 1374, 1418, 1467, 1482, 1485, 1498, 1506, 1518, 1519, 1612, 3017, 3057, 3084, 3095, 3141, 3155, 3157, 3176
Zero-point energy: 339.9 kJ/mol
Entropy at 298.15 K (vibrations below 60 cm^-1 counted as 60): 381.0 J/(mol K)
Rotational constants (GHz): 3.017, 1.776, 1.447

16
COCN(C)[N+](=O)[O-] C3H8N2O3
C 0.928 0.775 -0.279
H -1.580 0.219 1.212
C -0.587 -0.037 -1.885
N 0.500 -0.002 0.870
N 0.549 -1.379 0.748
C -0.622 0.501 1.647
H -0.533 1.584 1.645
H -1.303 0.341 -2.607
H 0.231 -0.542 -2.402
O -0.112 1.086 -1.159
H -1.088 -0.755 -1.231
H 1.730 0.226 -0.766
O -0.188 -2.016 1.484
H 1.291 1.725 0.103
O 1.350 -1.853 -0.042
H -0.565 0.127 2.662

**COc1ccc(CN(C)[N+](=O)[O-])cc1, C9H12N2O3**

Frequencies (harmonic, cm-1): 23, 46, 86, 86, 120, 168, 194, 201, 250, 284, 300, 366, 388, 425, 439, 467, 524, 560, 608, 646, 656, 726, 772, 789, 832, 835, 857, 871, 944, 963, 980, 1013, 1032, 1081, 1121, 1139, 1159, 1183, 1199, 1213, 1235, 1282, 1292, 1319, 1338, 1343, 1370, 1378, 1457, 1459, 1480, 1484, 1492, 1507, 1515, 1518, 1556, 1603, 1629, 1663, 3024, 3046, 3085, 3094, 3133, 3161, 3162, 3169, 3178, 3197, 3207, 3223
Zero-point energy: 551.1 kJ/mol
Entropy at 298.15 K (vibrations below 60 cm^-1 counted as 60): 477.1 J/(mol K)
Rotational constants (GHz): 1.475, 0.360, 0.330

26
COc1ccc(CN(C)[N+](=O)[O-])cc1 C9H12N2O3
H -1.226 3.223 -0.695
H -1.625 2.147 1.346
C -1.774 1.194 0.840
O -3.403 -0.433 -0.445
N -2.975 0.492 -1.122
H 2.788 -3.407 1.014
H 2.689 -3.207 -0.753
N -2.365 1.537 -0.460
O -3.087 0.595 -2.333
H -0.785 1.921 -1.822
H -2.514 0.627 1.393
H 0.737 -2.700 0.344
C 1.948 0.466 0.590
C 1.957 -0.923 0.443
H -1.376 -1.488 0.595
C -0.446 -0.936 0.594
O 3.181 -1.494 0.310
C -1.614 2.430 -1.328
H 0.754 2.212 0.852
H 2.891 0.993 0.593
C 0.746 1.136 0.731
C 3.219 -2.900 0.150
H 4.267 -3.162 0.062
H -2.273 2.853 -2.076
C -0.471 0.448 0.731
C 0.756 -1.627 0.448

**C#CCCN=C=N, C5H6N2**

Frequencies (harmonic, cm-1): 51, 91, 163, 228, 334, 354, 470, 534, 617, 645, 647, 658, 829, 856, 962, 988, 1038, 1079, 1236, 1263, 1364, 1385, 1394, 1476, 1517, 2176, 2193, 3052, 3056, 3103, 3120, 3462, 3589
Zero-point energy: 262.8 kJ/mol
Entropy at 298.15 K (vibrations below 60 cm^-1 counted as 60): 359.1 J/(mol K)
Rotational constants (GHz): 3.819, 2.176, 1.455

13
C#CCCN=C=N C5H6N2
C 0.008 0.250 -1.855
C -0.395 0.552 1.294
N 0.893 -0.307 -1.232
H 1.655 0.128 1.288
H 1.486 -1.919 -0.090
H -2.129 2.011 1.364
H 0.649 -1.102 2.046
C 0.678 -1.191 -0.099
C -1.318 1.327 1.322
N -0.793 0.737 -2.648
H -0.269 -1.723 -0.190
C 0.706 -0.403 1.210
H -1.174 1.641 -2.409